**Calculated isomers (gas phase, 298.15 K)**

C4H9ClS2 (±0.3 kcal/mol)

isomer,relative enthalpy (kcal/mol)
CCSSCCCl,0.0
CSC[C@@H](Cl)SC,8.4

C10H16O3 (±0.2 kcal/mol)

isomer,relative enthalpy (kcal/mol)
CC(=O)O[C@@H]1CC[C@@H](C(C)C)C1=O,0.0
CC(=O)O[C@@H]1CC[C@H](C(C)C)C1=O,0.4

C13H15ClN6O2S (±0.3 kcal/mol)

isomer,relative enthalpy (kcal/mol)
CNC[C@@]1(NS(=O)(=O)c2ccncn2)Cc2nnccc2[C@H]1Cl,0.6
CNC[C@@]1(NS(=O)(=O)c2ccncn2)Cc2nnccc2[C@@H]1Cl,0.0

C11H19BN2O6 (±0.3 kcal/mol)

isomer,relative enthalpy (kcal/mol)
O=C(C[C@@]1(CCO)C[C@@H]1C(=O)NB(O)O)[C@@H]1CCNO1,1.8
O=C(C[C@@]1(CCO)C[C@H]1C(=O)NB(O)O)[C@H]1CCNO1,2.5
O=C(C[C@]1(CCO)C[C@H]1C(=O)NB(O)O)[C@@H]1CCNO1,1.5
O=C(C[C@@]1(CCO)C[C@H]1C(=O)NB(O)O)[C@@H]1CCNO1,0.0

C12H14F3NO (±0.3 kcal/mol)

isomer,relative enthalpy (kcal/mol)
C/N=C(\CCO)Cc1ccc(C(F)(F)F)cc1,2.3
C/N=C(/CCO)Cc1ccc(C(F)(F)F)cc1,0.0

C9H11FO2 (±0.5 kcal/mol)

isomer,relative enthalpy (kcal/mol)
COCOCc1ccc(F)cc1,13.7
COc1ccc(COCF)cc1,11.1
OCC(CO)c1ccc(F)cc1,0.0
OCCOCc1ccc(F)cc1,8.6

C5H7N (±0.16 kcal/mol)

isomer,relative enthalpy (kcal/mol)
C/C=C\CC#N,2.0
C/C=C/CC#N,0.0

C10H15ClF2N2O2 (±0.3 kcal/mol)

isomer,relative enthalpy (kcal/mol)
CC(=O)NC(F)(F)[C@@H]1[C@H](Cl)CCC[C@@H]1C(N)=O,2.8
CC(=O)NC(F)(F)[C@H]1[C@@H](C(N)=O)CCC[C@@H]1Cl,0.8
CC(=O)NC(F)(F)[C@@H]1[C@@H](Cl)CCC[C@H]1C(N)=O,0.7
CC(=O)NC(F)(F)[C@@H]1[C@@H](C(N)=O)CCC[C@@H]1Cl,0.0